Conformers of Oc1cc(Cc2ccccc2)[nH]n1 (computed, isolated molecules, atoms numbered as in the SMILES, hydrogens last, machine-learned potential, ±0.4 kJ/mol):

conformer: shape | relative energy (kJ/mol)
- 1: H14-O1-C2-C3 -179°; C3-C4-C5-C6 161°; C4-C5-C6-C7 -77° | 0.00
- 2: H14-O1-C2-C3 180°; C3-C4-C5-C6 -19°; C4-C5-C6-C7 -71° | 4.36
- 3: H14-O1-C2-C3 -179°; C3-C4-C5-C6 -82°; C4-C5-C6-C7 -85° | 6.59
- 4: H14-O1-C2-C3 0°; C3-C4-C5-C6 158°; C4-C5-C6-C7 103° | 13.85
- 5: H14-O1-C2-C3 -1°; C3-C4-C5-C6 -25°; C4-C5-C6-C7 -64° | 17.23